Conformers of O=C(CO)SCc1ccccc1 (computed, gas phase, atoms numbered as in the SMILES, hydrogens last, ±0.004 eV):

conformer: shape | ΔE (eV)
- 1: O1-C2-C3-O4 8°; C2-C3-O4-H15 -9°; O1-C2-S5-C6 6°; C2-S5-C6-C7 84°; S5-C6-C7-C8 78°; hydrogen bond O4-H···O1 2.06 Å | 0.000
- 2: O1-C2-C3-O4 2°; C2-C3-O4-H15 -3°; O1-C2-S5-C6 0°; C2-S5-C6-C7 179°; S5-C6-C7-C8 89°; hydrogen bond O4-H···O1 2.05 Å | 0.028